Effects of one substituent, computed (gas phase)

Length of the C:O bond:

substituent: molecule, length of the C:O bond (Å)
hydroxy: CC(C)c1cc(O)no1, 1.346
ethyl: CCc1cc(C(C)C)on1, 1.345
amino: CC(C)c1cc(N)no1, 1.343
trifluoromethyl: CC(C)c1cc(C(F)(F)F)no1, 1.348
chloro: CC(C)c1cc(Cl)no1, 1.348
cyclopropyl: CC(C)c1cc(C2CC2)no1, 1.345
acetamido: CC(=O)Nc1cc(C(C)C)on1, 1.346
mercapto: CC(C)c1cc(S)no1, 1.344
dimethylamino: CC(C)c1cc(N(C)C)no1, 1.342
tert-butyl: CC(C)c1cc(C(C)(C)C)no1, 1.345
phenyl: CC(C)c1cc(-c2ccccc2)no1, 1.346
carbamoyl: CC(C)c1cc(C(N)=O)no1, 1.353
methyl: Cc1cc(C(C)C)on1, 1.345
methoxy: COc1cc(C(C)C)on1, 1.347
methoxycarbonyl: COC(=O)c1cc(C(C)C)on1, 1.352
cyano: CC(C)c1cc(C#N)no1, 1.349
aminomethyl: CC(C)c1cc(CN)no1, 1.348
carboxy: CC(C)c1cc(C(=O)O)no1, 1.354
bromo: CC(C)c1cc(Br)no1, 1.347
methylsulfonyl: CC(C)c1cc(S(C)(=O)=O)no1, 1.350
H: CC(C)c1ccno1, 1.346
vinyl: C=Cc1cc(C(C)C)on1, 1.348
isopropyl: CC(C)c1cc(C(C)C)on1, 1.345
acetyl: CC(=O)c1cc(C(C)C)on1, 1.354
ethynyl: C#Cc1cc(C(C)C)on1, 1.348
fluoro: CC(C)c1cc(F)no1, 1.348
nitro: CC(C)c1cc([N+](=O)[O-])no1, 1.354
acetoxy: CC(=O)Oc1cc(C(C)C)on1, 1.348
hydroxymethyl: CC(C)c1cc(CO)no1, 1.348
formyl: CC(C)c1cc(C=O)no1, 1.354
methylthio: CSc1cc(C(C)C)on1, 1.345
benzyl: CC(C)c1cc(Cc2ccccc2)no1, 1.347

Length of the C=O bond:

substituent: molecule, length of the C=O bond (Å)
hydroperoxy: C=CCC(=O)COO, 1.211
diazomethyl: C=CCC(=O)CC=[N+]=[N-], 1.209
methoxy: C=CCC(=O)COC, 1.209
trifluoromethyl: C=CCC(=O)CC(F)(F)F, 1.208
aminomethyl: C=CCC(=O)CCN, 1.213
acetyl: C=CCC(=O)CC(C)=O, 1.210
ethyl: C=CCC(=O)CCC, 1.211
methoxycarbonyl: C=CCC(=O)CC(=O)OC, 1.208
amino: C=CCC(=O)CN, 1.210
methylsulfonyl: C=CCC(=O)CS(C)(=O)=O, 1.210
bromo: C=CCC(=O)CBr, 1.209
acetamido: C=CCC(=O)CNC(C)=O, 1.211
ethynyl: C#CCC(=O)CC=C, 1.208
dimethylamino: C=CCC(=O)CN(C)C, 1.210
hydroxy: C=CCC(=O)CO, 1.212
cyclopropyl: C=CCC(=O)CC1CC1, 1.210
benzyl: C=CCC(=O)CCc1ccccc1, 1.211
acetoxy: C=CCC(=O)COC(C)=O, 1.206
isopropyl: C=CCC(=O)CC(C)C, 1.211
nitro: C=CCC(=O)C[N+](=O)[O-], 1.205
hydroxymethyl: C=CCC(=O)CCO, 1.215
fluoro: C=CCC(=O)CF, 1.208
dimethoxyphosphoryl: C=CCC(=O)CP(=O)(OC)OC, 1.211
vinyl: C=CCC(=O)CC=C, 1.210
mercapto: C=CCC(=O)CS, 1.210
carboxy: C=CCC(=O)CC(=O)O, 1.217
cyano: C=CCC(=O)CC#N, 1.206
tert-butyl: C=CCC(=O)CC(C)(C)C, 1.211
phenyl: C=CCC(=O)Cc1ccccc1, 1.211
chloro: C=CCC(=O)CCl, 1.209
methylthio: C=CCC(=O)CSC, 1.212
carbamoyl: C=CCC(=O)CC(N)=O, 1.214
methyl: C=CCC(=O)CC, 1.211
formyl: C=CCC(=O)CC=O, 1.209
2-thienyl: C=CCC(=O)Cc1cccs1, 1.210
H: C=CCC(C)=O, 1.210

methoxy: COCC(=O)C(=O)O, 1.209
fluoro: O=C(O)C(=O)CF, 1.206
silyl: O=C(O)C(=O)C[SiH3], 1.215
formyl: O=CCC(=O)C(=O)O, 1.208
4-nitrophenyl: O=C(O)C(=O)Cc1ccc([N+](=O)[O-])cc1, 1.210
H: CC(=O)C(=O)O, 1.212
chloro: O=C(O)C(=O)CCl, 1.205
4-chlorophenyl: O=C(O)C(=O)Cc1ccc(Cl)cc1, 1.211
methylsulfonyl: CS(=O)(=O)CC(=O)C(=O)O, 1.207
propargyl: C#CCCC(=O)C(=O)O, 1.212
4-methoxyphenyl: COc1ccc(CC(=O)C(=O)O)cc1, 1.212
hydroxymethyl: O=C(O)C(=O)CCO, 1.215
ethyl: CCCC(=O)C(=O)O, 1.212
methyl: CCC(=O)C(=O)O, 1.212
tert-butyl: CC(C)(C)CC(=O)C(=O)O, 1.214
trifluoromethyl: O=C(O)C(=O)CC(F)(F)F, 1.207
4-fluorophenyl: O=C(O)C(=O)Cc1ccc(F)cc1, 1.211
phenoxy: O=C(O)C(=O)COc1ccccc1, 1.207
amino: NCC(=O)C(=O)O, 1.211
2-hydroxyethyl: O=C(O)C(=O)CCCO, 1.212
carboxymethyl: O=C(O)CCC(=O)C(=O)O, 1.211